Calculated geometry of CC(=O)c1cnc(S(C)(=O)=O)nc1, C7H8N2O3S (isolated molecules, Å, at the energy minimum):

21
CC(=O)c1cnc(S(C)(=O)=O)nc1
H -1.7937 2.9996 -1.5956
C -0.8027 3.4312 -1.5082
C 0.1730 0.9038 -0.8147
C 0.5939 -3.4316 1.7420
H 1.5325 -1.9584 -0.2716
H -0.6699 4.2486 -2.2141
H -1.6706 0.0925 1.7093
O 1.7043 2.7900 -1.7546
O -1.1531 -2.1295 2.7021
H 0.4798 -3.8995 0.7639
H 1.6403 -3.1461 1.8511
H 0.3240 -4.1378 2.5197
O 0.0534 1.7321 -3.2814
S 0.4043 2.2444 -1.9933
C -0.9072 0.0219 0.9468
N -0.7795 1.0447 0.0999
C -0.0981 -1.1087 0.8726
H -0.6018 3.7585 -0.4939
C -0.2939 -2.2232 1.8521
N 1.0050 -0.1110 -0.9944
C 0.8598 -1.1213 -0.1377

Rotational constants (GHz): 2.112, 0.357, 0.326